# Reaction enthalpies from bond strengths, calculated (isolated molecules, 298.15 K, bond dissociation enthalpies in kJ/mol, machine-learned potential, ±2 kJ/mol)

CCCOC(=O)NCC + S (hydrogen sulfide) -> CCCS + CCNC(=O)O: ΔH -19 kJ/mol
  broken: C-O in CCCOC(=O)NCC 375, S-H in S (hydrogen sulfide) 380
  formed: C-S in CCCS 313, O-H in CCNC(=O)O 461